Relaxed molecules: calculated positions (Å); atoms in no particular order

29
C11H16OS
C 0.88 1.76 2.10
H 1.58 0.42 -1.99
H -0.49 3.95 -0.09
H -1.28 -0.47 -1.22
H 0.75 3.90 2.06
C -0.51 1.82 -0.30
C -0.49 -0.68 -0.48
C -2.75 -0.92 0.99
H 1.90 -1.02 -2.96
C 1.14 -0.50 -2.38
C 1.82 -1.80 -0.34
C -0.19 3.01 0.35
H -1.06 1.84 -1.23
O -1.69 -3.03 -0.17
C -0.13 0.59 0.24
H 0.20 -2.29 -1.66
C 0.51 2.98 1.55
H -3.25 -0.71 0.04
H 2.54 -2.37 -0.93
S -1.27 -1.88 0.66
H 1.50 -2.43 0.49
H 1.42 1.73 3.04
C 0.65 -1.39 -1.23
H 2.33 -0.93 0.06
H 0.32 -0.23 -3.05
H -3.38 -1.53 1.62
C 0.57 0.57 1.45
H -2.48 0.01 1.50
H 0.86 -0.37 1.89

SMILES: CC(C)[C@H](c1ccccc1)[S@@](C)=O

---

14
C2H5FN2O2S2
C -1.57 -1.32 0.47
O -1.56 1.21 1.05
S 1.42 -0.03 1.84
H 0.35 0.65 -1.51
S -1.38 0.35 -0.06
N 2.53 0.48 -0.45
F 2.37 1.30 -1.60
N 0.23 0.40 -0.54
H -0.88 -1.50 1.29
O -2.07 0.55 -1.29
H -1.39 -1.97 -0.38
H -2.60 -1.40 0.81
C 1.33 0.33 0.25
H 3.23 0.94 0.12

SMILES: CS(=O)(=O)NC(=S)NF

---

31
C10H15F3O3
H -2.54 1.35 -1.52
H -3.01 -1.92 0.25
O 3.31 0.83 0.47
H -0.87 0.72 1.79
C 0.19 -0.66 0.58
C -2.20 0.10 0.20
C 3.91 0.31 1.55
H 2.21 -0.29 -3.59
H -3.73 0.00 1.74
F 4.62 -0.79 1.25
H -3.10 1.63 1.45
H 2.53 -1.04 0.01
C 2.28 0.37 -1.59
C 2.33 0.02 -0.15
H -1.36 2.01 -0.39
H -3.45 -0.99 -1.19
H 2.31 -1.61 -2.29
O 0.41 -1.77 0.18
C -1.08 -0.19 1.22
C 2.26 -0.56 -2.54
O 1.09 0.35 0.48
C -3.38 0.69 0.97
H -0.91 0.68 -1.45
C -2.64 -1.20 -0.48
H -4.21 0.89 0.29
C -1.72 1.09 -0.85
F 3.04 -0.05 2.50
F 4.73 1.21 2.04
H -1.41 -0.97 1.91
H -1.82 -1.67 -1.02
H 2.22 1.43 -1.82

SMILES: C=C[C@H](OC(=O)CC(C)(C)C)OC(F)(F)F

---

19
C5H11NOS
H 2.37 -0.08 -1.55
H -0.19 -2.74 -0.39
H 1.36 -2.14 -1.00
C 0.19 -0.70 0.07
H 2.93 1.49 -0.91
C 2.07 0.84 -1.05
S 1.46 0.44 0.60
H 1.19 -2.48 0.71
H 1.28 1.35 -1.60
C 0.66 -2.10 -0.17
N -2.80 0.98 1.08
C -1.08 -0.30 -0.03
C -1.62 1.07 0.22
H -3.23 1.89 1.19
O 2.52 -0.36 1.26
H -2.53 0.66 2.00
H -1.94 1.50 -0.73
H -1.83 -1.03 -0.32
H -0.83 1.72 0.62

SMILES: C/C(=C/CN)[S@](C)=O